## Isomers of C12H18N4O3, calculated (gas phase, 298.15 K, machine-learned potential, ±0.3 kcal/mol)

isomer: relative enthalpy (kcal/mol)
- COc1[nH]ncc1[C@H](C(N)=O)[C@@]12CCN[C@@H]1CCO2: 2.7
- COc1[nH]ncc1[C@H](C(N)=O)[C@]12CCN[C@@H]1CCO2: 19.5
- COc1[nH]ncc1[C@H](C(N)=O)[C@]12CCN[C@H]1CCO2: 0.0
- COc1[nH]ncc1[C@H](C(N)=O)[C@@]12CCN[C@H]1CCO2: 19.4